# Calculated geometry and vibrations (isolated molecules, Å, at the energy minimum)

## CCn1ncc(N(C)CO[C@H]2CCCC[C@H]2C#Cn2cnnc2)n1, C16H23N7O

Vibrational wavenumbers, cm⁻¹: 13, 19, 33, 44, 61, 65, 72, 77, 96, 101, 129, 139, 162, 185, 192, 216, 228, 251, 253, 290, 316, 327, 356, 386, 409, 416, 426, 452, 475, 512, 513, 546, 560, 620, 633, 657, 662, 678, 681, 722, 737, 799, 804, 809, 823, 835, 865, 897, 913, 926, 946, 954, 964, 973, 984, 993, 1025, 1045, 1049, 1053, 1061, 1074, 1090, 1096, 1100, 1114, 1125, 1141, 1154, 1173, 1181, 1222, 1233, 1242, 1248, 1267, 1273, 1285, 1286, 1296, 1324, 1335, 1344, 1357, 1374, 1378, 1387, 1390, 1392, 1396, 1399, 1410, 1421, 1426, 1436, 1438, 1458, 1471, 1484, 1489, 1490, 1495, 1496, 1498, 1500, 1506, 1508, 1514, 1519, 1552, 1598, 2348, 3018, 3018, 3027, 3034, 3044, 3049, 3052, 3052, 3056, 3069, 3073, 3082, 3093, 3103, 3108, 3118, 3131, 3136, 3143, 3152, 3240, 3274, 3280
Zero-point energy: 248.0 kcal/mol
Entropy at 298.15 K (vibrations below 60 cm^-1 counted as 60): 667.2 J/(mol K)
Rotational constants (GHz): 0.292, 0.191, 0.136

47
CCn1ncc(N(C)CO[C@H]2CCCC[C@H]2C#Cn2cnnc2)n1
N -0.479 0.940 -2.112
H -1.396 2.584 -0.787
N -0.896 -0.919 -3.291
H 0.442 -3.421 3.635
H 0.038 -1.032 4.133
H 1.034 1.894 0.127
C -1.182 1.138 1.573
H 1.833 -2.742 4.461
C -2.372 3.192 2.200
C -2.610 0.805 -3.274
H -3.436 2.412 -4.429
N 1.729 0.511 -1.329
C 1.268 -2.711 3.529
H 0.567 -3.760 1.031
H 0.928 -1.897 -2.935
N -1.741 2.348 1.321
C 1.715 1.833 -0.724
C 0.323 -1.026 -2.759
H -0.876 -1.992 2.032
H 1.508 -0.578 3.279
H -1.905 1.787 -5.058
H 1.418 2.566 -1.470
H -1.920 2.817 -3.620
C -0.678 0.062 1.766
H 0.236 -1.617 -0.101
H 3.434 -0.159 -0.406
C 0.585 0.140 -2.017
H 2.047 -3.307 0.204
C 1.395 -3.044 1.040
H 2.415 -1.426 -1.124
C 2.152 -3.133 2.361
C 2.410 -0.491 -0.561
N -2.440 4.137 0.252
H 2.519 -4.149 2.509
C 0.828 -1.647 0.817
O 1.884 -0.693 0.739
N -2.795 4.259 1.589
C -0.072 -1.249 1.992
H -3.163 1.043 -2.366
N -1.325 0.256 -2.885
H -2.480 2.965 3.245
H -3.120 -0.001 -3.793
H 3.024 -2.478 2.314
C 0.702 -1.311 3.314
C -1.818 3.003 0.113
H 2.722 2.060 -0.381
C -2.454 2.032 -4.152

## Cc1cccnc1CN, C7H10N2

Vibrational wavenumbers, cm⁻¹: 18, 134, 152, 196, 214, 266, 316, 439, 472, 513, 533, 613, 731, 759, 801, 851, 911, 955, 959, 994, 1010, 1063, 1085, 1107, 1158, 1190, 1194, 1246, 1283, 1306, 1382, 1404, 1421, 1457, 1485, 1488, 1494, 1509, 1621, 1642, 1680, 3029, 3037, 3064, 3099, 3127, 3173, 3177, 3209, 3501, 3571
Zero-point energy: 101.6 kcal/mol
Entropy at 298.15 K (vibrations below 60 cm^-1 counted as 60): 383.0 J/(mol K)
Rotational constants (GHz): 2.454, 1.539, 0.961

19
Cc1cccnc1CN
H -1.436 -2.223 1.692
N -0.552 -2.570 1.342
H 0.571 -0.965 2.025
C -1.234 1.484 -1.581
C 0.569 0.746 -0.174
H 0.606 2.566 -1.301
C -1.924 0.342 -1.217
N -1.431 -0.578 -0.378
H -0.790 -3.013 0.463
H -2.914 0.145 -1.608
H 1.894 0.928 1.513
H -1.674 2.197 -2.262
C 0.318 -1.442 1.075
H 1.264 -1.818 0.677
C 0.034 1.684 -1.044
H 2.375 1.863 0.097
C -0.215 -0.382 0.129
H 2.604 0.114 0.131
C 1.934 0.923 0.423

## C=C[C@H](Cl)C[C@@H](C=C)c1ccccc1, C13H15Cl

Vibrational wavenumbers, cm⁻¹: 30, 40, 56, 75, 94, 118, 158, 209, 229, 255, 290, 324, 338, 411, 439, 448, 491, 542, 611, 627, 655, 674, 713, 759, 786, 810, 861, 886, 926, 944, 948, 966, 981, 989, 1006, 1015, 1018, 1022, 1041, 1051, 1090, 1100, 1118, 1147, 1173, 1201, 1217, 1230, 1255, 1285, 1312, 1319, 1330, 1347, 1352, 1373, 1397, 1451, 1464, 1488, 1493, 1534, 1632, 1653, 1688, 1691, 3018, 3046, 3095, 3110, 3136, 3144, 3154, 3159, 3171, 3177, 3187, 3196, 3207, 3240, 3242
Zero-point energy: 152.2 kcal/mol
Entropy at 298.15 K (vibrations below 60 cm^-1 counted as 60): 497.7 J/(mol K)
Rotational constants (GHz): 0.791, 0.411, 0.359

29
C=C[C@H](Cl)C[C@@H](C=C)c1ccccc1
H -1.727 -1.705 -1.533
H -0.215 -0.933 -3.545
H 1.527 0.767 -3.815
H -0.973 -2.172 -0.021
H -0.141 -1.347 1.881
C 1.479 0.152 -2.928
C -2.822 0.539 1.491
H -3.312 -0.240 -0.381
C -1.128 -0.028 -0.311
H 2.104 2.993 1.160
H 0.318 2.256 -0.378
C 0.352 -0.398 1.713
H -3.851 0.585 1.814
H -2.064 0.876 2.184
H 2.229 0.314 -2.165
C 0.533 -0.772 -2.777
H -1.091 0.643 -1.175
C 1.361 0.010 2.577
C -0.920 -1.455 -0.841
C -0.035 0.404 0.637
C 1.997 1.232 2.383
C -2.512 0.085 0.278
C 0.412 -1.621 -1.558
C 0.608 1.626 0.454
Cl 0.583 -3.353 -2.038
H 2.783 1.549 3.053
H 1.239 -1.425 -0.879
C 1.616 2.041 1.319
H 1.649 -0.625 3.403

## CC(=O)N(COc1[nH]cnc1P(C)C)c1nnno1, C9H13N6O3P

Vibrational wavenumbers, cm⁻¹: 24, 42, 49, 56, 72, 85, 94, 116, 140, 159, 192, 206, 211, 216, 227, 253, 286, 312, 335, 392, 415, 444, 450, 474, 498, 512, 574, 615, 660, 667, 679, 682, 694, 705, 727, 750, 769, 833, 837, 891, 912, 918, 940, 976, 995, 1005, 1012, 1034, 1064, 1081, 1097, 1118, 1154, 1207, 1209, 1250, 1279, 1310, 1325, 1336, 1369, 1412, 1431, 1438, 1451, 1455, 1463, 1468, 1470, 1474, 1482, 1484, 1502, 1526, 1606, 1619, 1779, 3032, 3035, 3074, 3123, 3124, 3124, 3131, 3133, 3153, 3182, 3192, 3257, 3668
Zero-point energy: 150.4 kcal/mol
Entropy at 298.15 K (vibrations below 60 cm^-1 counted as 60): 590.5 J/(mol K)
Rotational constants (GHz): 0.454, 0.369, 0.278

32
CC(=O)N(COc1[nH]cnc1P(C)C)c1nnno1
H -1.349 1.584 2.992
H -2.990 2.935 1.181
H -1.985 0.016 2.430
N 2.340 1.122 1.076
C -1.432 -0.117 -0.330
C 2.088 0.908 -0.186
H -1.075 -2.221 -2.682
N 2.495 2.482 1.142
H 1.513 -1.192 -2.628
C 2.232 -1.669 1.222
N -2.300 -1.138 0.043
O 0.030 0.227 -2.297
H 1.953 0.541 -2.751
N 2.356 3.044 0.041
N -1.355 -1.674 -1.887
C 1.818 -1.553 -0.210
H -3.625 1.306 0.843
O 2.084 2.007 -0.917
H 2.242 -2.726 1.462
C 1.384 -0.202 -2.205
H 3.207 -1.220 1.392
H -0.231 0.308 2.524
H -3.143 2.380 -0.488
N 1.849 -0.275 -0.835
H -2.748 -2.978 -0.920
C -2.912 2.066 0.528
P -1.191 1.426 0.590
H 1.529 -1.142 1.862
C -0.848 -0.454 -1.522
O 1.477 -2.504 -0.872
C -1.197 0.756 2.299
C -2.215 -2.043 -0.897

## O=C(OCCc1ccccc1)c1ccccc1, C15H14O2

Vibrational wavenumbers, cm⁻¹: 16, 23, 31, 57, 99, 110, 162, 193, 247, 334, 350, 361, 410, 411, 425, 464, 490, 500, 584, 624, 629, 686, 699, 711, 722, 762, 777, 819, 839, 859, 867, 874, 928, 959, 977, 987, 1001, 1005, 1014, 1017, 1019, 1025, 1048, 1050, 1070, 1099, 1113, 1142, 1172, 1175, 1194, 1199, 1229, 1239, 1299, 1312, 1334, 1336, 1349, 1362, 1376, 1418, 1485, 1486, 1492, 1496, 1530, 1534, 1633, 1633, 1652, 1655, 1771, 3051, 3078, 3112, 3141, 3165, 3168, 3184, 3184, 3194, 3195, 3204, 3206, 3213, 3220
Zero-point energy: 159.1 kcal/mol
Entropy at 298.15 K (vibrations below 60 cm^-1 counted as 60): 503.1 J/(mol K)
Rotational constants (GHz): 0.809, 0.299, 0.242

31
O=C(OCCc1ccccc1)c1ccccc1
C -0.303 2.533 -0.183
C 0.846 0.049 1.807
O 1.344 1.501 -1.991
C 0.907 -1.027 -3.196
C 0.686 -2.306 -3.688
H -1.934 -3.196 -1.725
H -1.541 -0.910 -0.851
C -0.339 -3.086 -3.159
C 0.460 -0.951 2.693
C 0.098 -0.525 -2.178
C 0.348 1.345 1.932
C -0.546 1.621 2.966
O -0.555 1.266 -0.809
H -0.730 -1.439 4.413
C -0.432 -0.665 3.720
C 0.724 2.405 0.934
C 0.382 0.844 -1.672
C -1.142 -2.587 -2.139
H 0.857 -1.950 2.582
H 1.696 2.185 0.494
H -0.938 2.624 3.078
C -0.928 -1.306 -1.647
H 1.310 -2.695 -4.479
H -1.271 2.830 0.213
H -0.509 -4.083 -3.541
C -0.934 0.626 3.856
H 1.544 -0.178 1.010
H 1.700 -0.405 -3.585
H 0.796 3.378 1.423
H -1.624 0.857 4.655
H 0.029 3.246 -0.934

## C=C[C@H]1C(=O)OC[C@@H]1CCO, C8H12O3

Vibrational wavenumbers, cm⁻¹: 51, 63, 72, 130, 170, 192, 218, 247, 270, 313, 391, 429, 471, 538, 562, 656, 681, 717, 857, 884, 907, 943, 958, 979, 1001, 1012, 1062, 1084, 1115, 1124, 1142, 1166, 1198, 1214, 1223, 1244, 1288, 1296, 1316, 1328, 1348, 1369, 1392, 1421, 1459, 1467, 1481, 1524, 1529, 1697, 1844, 3007, 3014, 3025, 3032, 3054, 3063, 3082, 3145, 3159, 3171, 3241, 3859
Zero-point energy: 121.4 kcal/mol
Entropy at 298.15 K (vibrations below 60 cm^-1 counted as 60): 440.0 J/(mol K)
Rotational constants (GHz): 1.620, 0.778, 0.548

23
C=C[C@H]1C(=O)OC[C@@H]1CCO
H 2.403 0.913 -1.205
C 0.154 -0.075 0.425
H -0.720 -1.963 1.056
H -1.081 1.311 -0.629
C 0.140 -1.334 1.288
C 0.852 -0.597 -0.834
H -2.505 0.599 3.086
H -1.883 -0.207 -0.241
H 1.667 1.564 -3.432
H 0.810 0.664 0.897
C 1.148 0.797 -2.877
C 1.794 -1.650 -0.268
H 0.160 -1.142 2.354
C -1.832 1.209 1.356
H -2.767 1.695 1.067
O 1.344 -2.045 0.945
C -1.201 0.554 0.149
H 0.300 0.323 -3.355
H 0.120 -1.132 -1.449
O 2.788 -2.093 -0.764
H -1.160 1.974 1.758
C 1.542 0.435 -1.658
O -2.075 0.199 2.330